Binding of pairs of molecules (calculated, gas phase, best geometry found, against the relaxed molecules far apart, from a machine-learned potential, ±0.1 kcal/mol)

pair: energy gained on contact (kcal/mol); closest contact
- C#CC[P@@H]C=C with c1ccncc1: 3.6; H···N 2.52 Å